Reaction energies (calculated, isolated molecules, 298.15 K, from a machine-learned potential, ±0.04 eV):

| reaction | type | reaction enthalpy (eV) | ΔG (eV) | log10 K |
| --- | --- | --- | --- | --- |
| CC(=O)Oc1cc(-c2ccccc2)nc(Br)n1 + hydrogen chloride, Cl → CC(=O)Oc1cc(-c2ccccc2)nc(Cl)n1 + hydrogen bromide, Br | exchange of bromine for chlorine | 0.010 | 0.007 | -0.1 |
| CC(=O)Oc1cc(C(C)=O)nc(C)n1 + chlorine, ClCl → CC(=O)Oc1nc(C)nc(C(C)=O)c1Cl + hydrogen chloride, Cl | chlorination of the aromatic ring | -0.974 | -0.944 | 16.0 |
| CC(=O)Oc1cc(C(C)=O)nc([N+](=O)[O-])n1 + chlorine, ClCl → CC(=O)Oc1nc([N+](=O)[O-])nc(C(C)=O)c1Cl + hydrogen chloride, Cl | chlorination of the aromatic ring | -0.933 | -0.904 | 15.3 |
| CC(=O)Oc1cc(C(F)(F)F)nc(C2CC2)n1 + nitric acid, O[N+](=O)[O-] → CC(=O)Oc1nc(C2CC2)nc(C(F)(F)F)c1[N+](=O)[O-] + water, O | nitration of the aromatic ring with nitric acid | -0.741 | -0.668 | 11.3 |
| CC(=O)Oc1cc(C2CC2)nc([N+](=O)[O-])n1 + 3 hydrogen, [H][H] → CC(=O)Oc1cc(C2CC2)nc(N)n1 + 2 water, O | reduction of the nitro group with hydrogen | -5.436 | -5.290 | 89.4 |
| CC(=O)Oc1cc(CN)nc(N)n1 + water, O → acetic acid, CC(=O)O + NCc1cc(O)nc(N)n1 | hydrolysis of the C(=O)-O bond | -0.378 | -0.426 | 7.2 |
| CC(=O)Oc1cc(Cl)nc(C(N)=O)n1 + chlorine, ClCl → CC(=O)Oc1nc(C(N)=O)nc(Cl)c1Cl + hydrogen chloride, Cl | chlorination of the aromatic ring | -1.074 | -1.046 | 17.7 |
| CC(=O)Oc1cc(N(C)C)ncn1 + chlorine, ClCl → CC(=O)Oc1cc(N(C)CCl)ncn1 + hydrogen chloride, Cl | chlorination of a saturated carbon | -1.377 | -1.312 | 22.2 |
| CC(=O)Oc1cc(N)nc(CN)n1 + water, O → acetic acid, CC(=O)O + NCc1nc(N)cc(O)n1 | hydrolysis of the C(=O)-O bond | -0.362 | -0.414 | 7.0 |
| CC(=O)Oc1nc(C(C)C)cc(S(C)(=O)=O)n1 + methane, C → ethane, CC + CC(C)c1cc(S(C)(=O)=O)nc(OC=O)n1 | exchange of groups with methane | 0.476 | 0.464 | -7.8 |
| CC(=O)Oc1nc(CN)cc(S(C)(=O)=O)n1 + methane, C → CC(=O)Oc1nc(C)cc(S(C)(=O)=O)n1 + methylamine, CN | exchange of groups with methane | 0.176 | 0.071 | -1.2 |
| CC(=O)Oc1nc(N)cc(-c2ccccc2)n1 + nitric acid, O[N+](=O)[O-] → CC(=O)Oc1nc(N)cc(-c2cccc([N+](=O)[O-])c2)n1 + water, O | nitration of the aromatic ring with nitric acid | -1.324 | -1.259 | 21.3 |